## Calculated proton affinities of C=CC(N)CCO (gas phase, 298.15 K, ±0.4 kcal/mol)

| ion formed | atom | proton affinity (kcal/mol) |
| --- | --- | --- |
| C=CC([NH3+])CCO | N | 228.5 |